Calculated bonds broken and formed (isolated molecules, 298.15 K, bond dissociation enthalpies in kJ/mol, from a machine-learned potential, ±1.9 kJ/mol):

CCOCC1CC1 + hydrogen bromide (Br) -> bromocyclopropane (BrC1CC1) + CCOC: ΔH 37.6 kJ/mol
  broken: C-C in CCOCC1CC1 399.1, Br-H in hydrogen bromide (Br) 364.7
  formed: C-Br in bromocyclopropane (BrC1CC1) 324.3, C-H in CCOC 401.9